Bonds broken and formed (calculated, gas phase, 298.15 K, bond dissociation enthalpies in kcal/mol, ±0.5 kcal/mol):

CCCC(C=O)C1CC1 + CCl → CC(C)CC(C=O)C1CC1 + Cl: ΔH -9.3 kcal/mol
  broken: C-H in CCCC(C=O)C1CC1 98.2, C-Cl in CCl 83.6
  formed: C-C in CC(C)CC(C=O)C1CC1 88.1, H-Cl in Cl 103.0

CN(C)C(C=O)CS + F → FCS + CN(C)CC=O: ΔH 14.0 kcal/mol
  broken: C-C in CN(C)C(C=O)CS 59.0, F-H in F 136.3
  formed: C-F in FCS 105.6, C-H in CN(C)CC=O 75.7

CN(C)CCC=O + OO → CN(C)CO + O=CCO: ΔH -53.9 kcal/mol
  broken: C-C in CN(C)CCC=O 74.5, O-O in OO 50.1
  formed: C-O in CN(C)CO 90.2, C-O in O=CCO 88.3

COC(C=O)Cc1ccc(F)cc1 + C → CCC(C=O)OC + Fc1ccccc1: ΔH 4.7 kcal/mol
  broken: C-C in COC(C=O)Cc1ccc(F)cc1 103.9, C-H in C 104.7
  formed: C-C in CCC(C=O)OC 90.2, C-H in Fc1ccccc1 113.7

COCC(C=O)CC(=O)O + OO → COO + O=CC(CO)CC(=O)O: ΔH -2.8 kcal/mol
  broken: O-C in COCC(C=O)CC(=O)O 86.3, O-O in OO 50.1
  formed: O-O in COO 44.1, C-O in O=CC(CO)CC(=O)O 95.1

COCCC(C=O)COC + OO → O=CO + COCCC(O)COC: ΔH -73.3 kcal/mol
  broken: C-C in COCCC(C=O)COC 83.7, O-O in OO 50.1
  formed: C-O in O=CO 109.2, C-O in COCCC(O)COC 97.9